Computed bond lengths and angles (gas phase, atoms numbered as in the SMILES, hydrogens last)

CS(=O)(=O)/C=C\[C@H]1C[C@@H]1OC(F)(F)F:

| bond | length (Å) |
| --- | --- |
| C1-S2 | 1.766 |
| S2=O3 | 1.434 |
| S2=O4 | 1.432 |
| S2-C5 | 1.759 |
| C5=C6 | 1.337 |
| C6-C7 | 1.466 |
| C7-C8 | 1.519 |
| C8-C9 | 1.476 |
| C9-O10 | 1.412 |
| O10-C11 | 1.343 |
| C11-F12 | 1.317 |
| C11-F13 | 1.339 |
| C11-F14 | 1.337 |
| C9-C7 | 1.508 |
| C1-H15 | 1.087 |
| C1-H16 | 1.088 |
| C1-H17 | 1.086 |
| C5-H18 | 1.081 |
| C6-H19 | 1.087 |
| C7-H20 | 1.077 |
| C8-H21 | 1.079 |
| C8-H22 | 1.078 |
| C9-H23 | 1.080 |

| angle | value (degrees) |
| --- | --- |
| C1-S2-O3 | 107.6 |
| C1-S2-O4 | 108.1 |
| C1-S2-C5 | 103.4 |
| O3-S2-O4 | 120.2 |
| O3-S2-C5 | 109.9 |
| O4-S2-C5 | 106.5 |
| S2-C5-C6 | 125.8 |
| C5-C6-C7 | 128.4 |
| C6-C7-C8 | 119.1 |
| C6-C7-C9 | 117.4 |
| C8-C7-C9 | 58.4 |
| C7-C8-C9 | 60.4 |
| C8-C9-O10 | 115.5 |
| C8-C9-C7 | 61.2 |

C=C[C@H](CC1CCC1)C(=O)O:

| bond | length (Å) |
| --- | --- |
| C1=C2 | 1.331 |
| C2-C3 | 1.501 |
| C3-C4 | 1.537 |
| C4-C5 | 1.512 |
| C5-C6 | 1.547 |
| C6-C7 | 1.544 |
| C7-C8 | 1.544 |
| C3-C9 | 1.510 |
| C9=O10 | 1.203 |
| C9-O11 | 1.352 |
| C8-C5 | 1.545 |
| C1-H12 | 1.080 |
| C1-H13 | 1.082 |
| C2-H14 | 1.084 |
| C3-H15 | 1.090 |
| C4-H16 | 1.093 |
| C4-H17 | 1.092 |
| C5-H18 | 1.093 |
| C6-H19 | 1.092 |
| C6-H20 | 1.087 |
| C7-H21 | 1.089 |
| C7-H22 | 1.087 |
| C8-H23 | 1.088 |
| C8-H24 | 1.091 |
| O11-H25 | 0.965 |

| angle | value (degrees) |
| --- | --- |
| C1-C2-C3 | 123.5 |
| C2-C3-C4 | 111.2 |
| C2-C3-C9 | 110.9 |
| C4-C3-C9 | 110.0 |
| C3-C4-C5 | 112.8 |
| C4-C5-C6 | 118.7 |
| C4-C5-C8 | 118.9 |
| C6-C5-C8 | 88.1 |
| C5-C6-C7 | 88.1 |
| C6-C7-C8 | 88.2 |
| C7-C8-C5 | 88.2 |
| C3-C9-O10 | 125.6 |
| C3-C9-O11 | 112.0 |
| O10-C9-O11 | 122.4 |

C#Cc1ccc(C(=O)OC)cn1:

| bond | length (Å) |
| --- | --- |
| C1#C2 | 1.206 |
| C2-C3 | 1.434 |
| C3:C4 | 1.398 |
| C4:C5 | 1.382 |
| C5:C6 | 1.391 |
| C6-C7 | 1.484 |
| C7=O8 | 1.206 |
| C7-O9 | 1.339 |
| O9-C10 | 1.433 |
| C6:C11 | 1.394 |
| C11:N12 | 1.332 |
| N12:C3 | 1.342 |
| C1-H13 | 1.062 |
| C4-H14 | 1.079 |
| C5-H15 | 1.080 |
| C10-H16 | 1.083 |
| C10-H17 | 1.086 |
| C10-H18 | 1.086 |
| C11-H19 | 1.080 |

| angle | value (degrees) |
| --- | --- |
| C1-C2-C3 | 178.1 |
| C2-C3-C4 | 119.6 |
| C2-C3-N12 | 117.0 |
| C4-C3-N12 | 123.3 |
| C3-C4-C5 | 118.6 |
| C4-C5-C6 | 118.6 |
| C5-C6-C7 | 118.8 |
| C5-C6-C11 | 118.6 |
| C7-C6-C11 | 122.6 |
| C6-C7-O8 | 123.9 |
| C6-C7-O9 | 112.4 |
| O8-C7-O9 | 123.7 |
| C7-O9-C10 | 114.3 |
| C6-C11-N12 | 123.6 |

O=[N+]([O-])CC[C@H](Cl)c1cccs1:

| bond | length (Å) |
| --- | --- |
| O1=N2 | 1.223 |
| N2-O3 | 1.221 |
| N2-C4 | 1.495 |
| C4-C5 | 1.520 |
| C5-C6 | 1.526 |
| C6-Cl7 | 1.800 |
| C6-C8 | 1.489 |
| C8:C9 | 1.367 |
| C9:C10 | 1.422 |
| C10:C11 | 1.365 |
| C11:S12 | 1.713 |
| S12:C8 | 1.722 |
| C4-H13 | 1.086 |
| C4-H14 | 1.085 |
| C5-H15 | 1.090 |
| C5-H16 | 1.089 |
| C6-H17 | 1.088 |
| C9-H18 | 1.080 |
| C10-H19 | 1.078 |
| C11-H20 | 1.077 |

| angle | value (degrees) |
| --- | --- |
| O1-N2-O3 | 125.3 |
| O1-N2-C4 | 117.7 |
| O3-N2-C4 | 117.0 |
| N2-C4-C5 | 109.1 |
| C4-C5-C6 | 112.3 |
| C5-C6-Cl7 | 107.8 |
| C5-C6-C8 | 113.7 |
| Cl7-C6-C8 | 111.1 |
| C6-C8-C9 | 126.5 |
| C6-C8-S12 | 122.2 |
| C9-C8-S12 | 111.2 |
| C8-C9-C10 | 112.8 |
| C9-C10-C11 | 112.2 |
| C10-C11-S12 | 111.9 |

CC(=O)NCC(O)(O)[S@](C)=O:

| bond | length (Å) |
| --- | --- |
| C1-C2 | 1.503 |
| C2=O3 | 1.228 |
| C2-N4 | 1.351 |
| N4-C5 | 1.449 |
| C5-C6 | 1.528 |
| C6-O7 | 1.385 |
| C6-O8 | 1.370 |
| C6-S9 | 1.873 |
| S9-C10 | 1.789 |
| S9=O11 | 1.501 |
| C1-H12 | 1.088 |
| C1-H13 | 1.087 |
| C1-H14 | 1.087 |
| N4-H15 | 1.003 |
| C5-H16 | 1.088 |
| C5-H17 | 1.090 |
| O7-H18 | 0.976 |
| O8-H19 | 0.977 |
| C10-H20 | 1.087 |
| C10-H21 | 1.087 |
| C10-H22 | 1.086 |

| angle | value (degrees) |
| --- | --- |
| C1-C2-O3 | 121.7 |
| C1-C2-N4 | 116.8 |
| O3-C2-N4 | 121.5 |
| C2-N4-C5 | 121.9 |
| N4-C5-C6 | 114.8 |
| C5-C6-O7 | 109.2 |
| C5-C6-O8 | 113.9 |
| C5-C6-S9 | 107.6 |
| O7-C6-O8 | 110.9 |
| O7-C6-S9 | 105.6 |
| O8-C6-S9 | 109.3 |
| C6-S9-C10 | 96.2 |
| C6-S9-O11 | 101.2 |
| C10-S9-O11 | 106.8 |